Reaction enthalpies from bond strengths, calculated (gas phase, 298.15 K, bond dissociation enthalpies in kJ/mol, ±2 kJ/mol)

CC(=O)Nc1cc(N)ccn1 + hydrogen peroxide (OO) -> CC(=O)NO + Nc1ccnc(O)c1; broken N-C in CC(=O)Nc1cc(N)ccn1 467, O-O in hydrogen peroxide (OO) 210; formed N-O in CC(=O)NO 294, C-O in Nc1ccnc(O)c1 483; ΔH 677 - 777 = -100 kJ/mol